Conformers, calculated (gas phase, atoms numbered as in the SMILES, hydrogens last, machine-learned potential, ±0.1 kcal/mol)

O=C(O)[C@@H]1C[C@@H]1/C=C/Oc1ccccc1:

conformer,shape,relative energy (kcal/mol)
1,O1-C2-O3-H16 0°; O1-C2-C4-C5 11°; C5-C6-C7-C8 12°; C7-C8-O9-C10 147°; C8-O9-C10-C11 -29°,0.00
2,O1-C2-O3-H16 0°; O1-C2-C4-C5 19°; C5-C6-C7-C8 146°; C7-C8-O9-C10 -149°; C8-O9-C10-C11 26°,0.30
3,O1-C2-O3-H16 0°; O1-C2-C4-C5 19°; C5-C6-C7-C8 148°; C7-C8-O9-C10 145°; C8-O9-C10-C11 -25°,0.31
4,O1-C2-O3-H16 0°; O1-C2-C4-C5 19°; C5-C6-C7-C8 149°; C7-C8-O9-C10 0°; C8-O9-C10-C11 -94°,0.82
5,O1-C2-O3-H16 -1°; O1-C2-C4-C5 17°; C5-C6-C7-C8 32°; C7-C8-O9-C10 14°; C8-O9-C10-C11 65°,1.50

O=C(O)[C@@H]1C[C@H]1/C=C\Oc1ccccc1:

conformer,shape,relative energy (kcal/mol)
1,O1-C2-O3-H16 0°; O1-C2-C4-C5 28°; C5-C6-C7-C8 -148°; C7-C8-O9-C10 -154°; C8-O9-C10-C11 -154°,0.00
2,O1-C2-O3-H16 0°; O1-C2-C4-C5 32°; C5-C6-C7-C8 31°; C7-C8-O9-C10 -151°; C8-O9-C10-C11 -156°,0.85
3,O1-C2-O3-H16 0°; O1-C2-C4-C5 30°; C5-C6-C7-C8 36°; C7-C8-O9-C10 150°; C8-O9-C10-C11 -26°,0.89
4,O1-C2-O3-H16 0°; O1-C2-C4-C5 32°; C5-C6-C7-C8 119°; C7-C8-O9-C10 155°; C8-O9-C10-C11 152°,1.41
5,O1-C2-O3-H16 1°; O1-C2-C4-C5 41°; C5-C6-C7-C8 121°; C7-C8-O9-C10 51°; C8-O9-C10-C11 -156°,1.97

O=C(O)[C@@H]1C[C@@H]1/C=C/c1ccccc1:

conformer,shape,relative energy (kcal/mol)
1,O1-C2-O3-H15 0°; O1-C2-C4-C5 21°; C5-C6-C7-C8 148°; C7-C8-C9-C10 -5°,0.00
2,O1-C2-O3-H15 0°; O1-C2-C4-C5 8°; C5-C6-C7-C8 10°; C7-C8-C9-C10 10°,2.26
3,O1-C2-O3-H15 -3°; O1-C2-C4-C5 -172°; C5-C6-C7-C8 -121°; C7-C8-C9-C10 18°,4.16

O=C(O)[C@@H]1C[C@@H]1/C=C\c1ccccc1:

conformer,shape,relative energy (kcal/mol)
1,O1-C2-O3-H15 0°; O1-C2-C4-C5 17°; C5-C6-C7-C8 166°; C7-C8-C9-C10 -143°,0.00
2,O1-C2-O3-H15 0°; O1-C2-C4-C5 18°; C5-C6-C7-C8 136°; C7-C8-C9-C10 139°,0.30
3,O1-C2-O3-H15 -2°; O1-C2-C4-C5 -162°; C5-C6-C7-C8 171°; C7-C8-C9-C10 37°,1.37
4,O1-C2-O3-H15 3°; O1-C2-C4-C5 20°; C5-C6-C7-C8 -128°; C7-C8-C9-C10 140°,1.75

O=C(O)[C@@H]1C[C@H]1/C=C\c1ccccc1:

conformer,shape,relative energy (kcal/mol)
1,O1-C2-O3-H15 0°; O1-C2-C4-C5 40°; C5-C6-C7-C8 124°; C7-C8-C9-C10 34°,0.00
2,O1-C2-O3-H15 0°; O1-C2-C4-C5 32°; C5-C6-C7-C8 -46°; C7-C8-C9-C10 147°,0.39

O=C(O)/C=C/C1CC1:

conformer,shape,relative energy (kcal/mol)
1,O1-C2-O3-H9 0°; O1-C2-C4-C5 0°; C4-C5-C6-C7 -73°,0.00
2,O1-C2-O3-H9 0°; O1-C2-C4-C5 -180°; C4-C5-C6-C7 4°,0.31
3,O1-C2-O3-H9 -180°; O1-C2-C4-C5 0°; C4-C5-C6-C7 35°,5.37
4,O1-C2-O3-H9 -179°; O1-C2-C4-C5 4°; C4-C5-C6-C7 83°,5.39
5,O1-C2-O3-H9 -172°; O1-C2-C4-C5 -161°; C4-C5-C6-C7 -28°,6.30

16
O=C(O)/C=C/C1CC1 conformer 1, 0.00 kcal/mol
O 1.704 2.737 0.142
C 1.810 1.686 -0.441
O 2.751 1.478 -1.389
C 0.978 0.487 -0.241
C -0.005 0.501 0.664
C -0.948 -0.597 0.937
C -2.035 -0.889 -0.081
C -0.931 -1.874 0.150
H 3.246 2.303 -1.456
H 1.211 -0.377 -0.845
H -0.141 1.416 1.231
H -1.261 -0.674 1.969
H -3.021 -1.121 0.291
H -2.004 -0.309 -0.991
H -0.187 -1.984 -0.624
H -1.166 -2.782 0.683

16
O=C(O)/C=C/C1CC1 conformer 2, 0.31 kcal/mol
O -0.480 -1.185 3.276
C -0.944 -0.840 2.217
O -2.249 -1.021 1.914
C -0.165 -0.194 1.150
C -0.692 0.184 -0.020
C 0.051 0.783 -1.143
C 1.541 0.957 -1.110
C 0.948 -0.111 -1.978
H -2.636 -1.442 2.690
H 0.876 -0.046 1.396
H -1.750 0.015 -0.180
H -0.505 1.520 -1.705
H 1.943 1.835 -1.591
H 2.070 0.645 -0.223
H 1.046 -1.133 -1.646
H 0.947 0.034 -3.047

16
O=C(O)/C=C/C1CC1 conformer 3, 5.37 kcal/mol
O 1.534 -2.663 1.264
C 0.492 -2.094 1.437
O -0.379 -2.556 2.370
C 0.052 -0.887 0.700
C 0.844 -0.360 -0.240
C 0.553 0.831 -1.053
C -0.207 1.990 -0.443
C -0.872 1.133 -1.464
H -1.161 -1.998 2.389
H -0.912 -0.453 0.941
H 1.789 -0.864 -0.411
H 1.317 1.092 -1.769
H -0.498 1.875 0.591
H 0.095 2.985 -0.729
H -1.622 0.430 -1.133
H -1.026 1.540 -2.451

16
O=C(O)/C=C/C1CC1 conformer 4, 5.39 kcal/mol
O 2.825 -1.496 -0.792
C 2.085 -1.569 0.149
O 2.438 -2.309 1.229
C 0.764 -0.901 0.243
C 0.287 -0.215 -0.799
C -0.982 0.532 -0.837
C -1.013 1.935 -0.267
C -1.772 0.827 0.402
H 1.738 -2.280 1.886
H 0.196 -0.993 1.161
H 0.902 -0.189 -1.692
H -1.549 0.403 -1.749
H -0.111 2.280 0.213
H -1.567 2.685 -0.810
H -2.847 0.824 0.316
H -1.394 0.467 1.347